## Calculated tautomers (isolated molecules, 298.15 K, machine-learned potential, ±0.5 kcal/mol)

tautomer A	tautomer B	ΔH (A to B) (kcal/mol)	ΔG (A to B) (kcal/mol)
CC(=O)NC1CCN(C#N)CC1	CC(O)=NC1CCN(C#N)CC1	12.6	13.1
CC(=O)NC1CCN(C#N)CC1	C=C(O)NC1CCN(C#N)CC1	27.1	28.4
C=CC(=O)CC(F)F	C=CC(O)=CC(F)F	8.1	8.6
CC(=O)Oc1cncc(C=O)c1	C=C(O)Oc1cncc(C=O)c1	24.9	25.3
Brc1ccc2nc(C3CC3)[nH]c2c1	Brc1ccc2[nH]c(C3CC3)nc2c1	0.0	-0.1
CN1CCC([N+](=O)[O-])C1	CN1CCC(=[N+]([O-])O)C1	10.7	10.6
NC(=O)C1C2CCCC21	N=C(O)C1C2CCCC21	13.0	13.6
NC(=O)C1C2CCCC21	NC(O)=C1C2CCCC12	35.1	34.7